# Computed effects of one substituent (isolated molecules, 298.15 K, ±0.5 kcal/mol)

## Bond dissociation enthalpy

substituent: molecule, product, bond dissociation enthalpy (kcal/mol)
- peroxycarboxy: CC(C)CCC(=O)OO, CC(C)[CH]CC(=O)OO + [H], 100.3
- allyl: C=CCCCC(C)C, C=CCC[CH]C(C)C + [H], 99.1
- cyanomethyl: CC(C)CCCC#N, CC(C)[CH]CCC#N + [H], 99.8
- azido: CC(C)CCN=[N+]=[N-], CC(C)[CH]CN=[N+]=[N-] + [H], 99.6
- methylsulfonyloxy: CC(C)CCOS(C)(=O)=O, CC(C)[CH]COS(C)(=O)=O + [H], 99.9
- hydroxymethyl: CC(C)CCCO, CC(C)[CH]CCO + [H], 98.7
- dimethylamino: CC(C)CCN(C)C, CC(C)[CH]CN(C)C + [H], 98.8
- dimethoxyphosphoryl: COP(=O)(CCC(C)C)OC, COP(=O)(C[CH]C(C)C)OC + [H], 98.4
- phenyl: CC(C)CCc1ccccc1, CC(C)[CH]Cc1ccccc1 + [H], 99.7
- fluoro: CC(C)CCF, CC(C)[CH]CF + [H], 99.5
- propargyl: C#CCCCC(C)C, C#CCC[CH]C(C)C + [H], 99.3
- methylthio: CSCCC(C)C, CSC[CH]C(C)C + [H], 97.8
- ethynyl: C#CCCC(C)C, C#CC[CH]C(C)C + [H], 100.4
- carbamoyl: CC(C)CCC(N)=O, CC(C)[CH]CC(N)=O + [H], 100.3
- 2-oxopropyl: CC(=O)CCCC(C)C, CC(=O)CC[CH]C(C)C + [H], 99.3
- isopropyl: CC(C)CCC(C)C, CC(C)[CH]CC(C)C + [H], 98.8
- formyl: CC(C)CCC=O, CC(C)[CH]CC=O + [H], 99.3
- methylperoxy: COOCCC(C)C, COOC[CH]C(C)C + [H], 99.7
- 2-hydroxyethyl: CC(C)CCCCO, CC(C)[CH]CCCO + [H], 99.1
- H: CCC(C)C, C[CH]C(C)C + [H], 98.8
- chloro: CC(C)CCCl, CC(C)[CH]CCl + [H], 98.3

substituent: molecule, product, bond dissociation enthalpy (kcal/mol)
- methoxy: COCOc1cccc(SC)c1, COC[O] + CSc1c[c]ccc1, 100.5
- trifluoromethyl: CSc1cccc(OCC(F)(F)F)c1, CSc1c[c]ccc1 + [O]CC(F)(F)F, 101.8
- carbamoyl: CSc1cccc(OCC(N)=O)c1, CSc1c[c]ccc1 + NC(=O)C[O], 101.3
- acetyl: CSc1cccc(OCC(C)=O)c1, CSc1c[c]ccc1 + CC(=O)C[O], 101.4
- acetoxy: CSc1cccc(OCOC(C)=O)c1, CSc1c[c]ccc1 + CC(=O)OC[O], 99.8
- cyclopropyl: CSc1cccc(OCC2CC2)c1, CSc1c[c]ccc1 + [O]CC1CC1, 101.6
- ethyl: CCCOc1cccc(SC)c1, CCC[O] + CSc1c[c]ccc1, 102.1
- dimethylamino: CSc1cccc(OCN(C)C)c1, CSc1c[c]ccc1 + CN(C)C[O], 100.3
- benzyl: CSc1cccc(OCCc2ccccc2)c1, CSc1c[c]ccc1 + [O]CCc1ccccc1, 101.8
- H: COc1cccc(SC)c1, C[O] + CSc1c[c]ccc1, 101.8
- nitro: CSc1cccc(OC[N+](=O)[O-])c1, CSc1c[c]ccc1 + [O]C[N+](=O)[O-], 101.2
- acetamido: CSc1cccc(OCNC(C)=O)c1, CSc1c[c]ccc1 + CC(=O)NC[O], 103.2
- hydroxymethyl: CSc1cccc(OCCO)c1, CSc1c[c]ccc1 + [O]CCO, 102.2
- isopropyl: CSc1cccc(OCC(C)C)c1, CSc1c[c]ccc1 + CC(C)C[O], 102.0
- chloro: CSc1cccc(OCCl)c1, CSc1c[c]ccc1 + [O]CCl, 100.0
- carboxy: CSc1cccc(OCC(=O)O)c1, CSc1c[c]ccc1 + [O]CC(=O)O, 101.6
- fluoro: CSc1cccc(OCF)c1, CSc1c[c]ccc1 + [O]CF, 98.4
- tert-butyl: CSc1cccc(OCC(C)(C)C)c1, CSc1c[c]ccc1 + CC(C)(C)C[O], 101.6
- aminomethyl: CSc1cccc(OCCN)c1, CSc1c[c]ccc1 + NCC[O], 101.0
- mercapto: CSc1cccc(OCS)c1, CSc1c[c]ccc1 + [O]CS, 100.4
- phenyl: CSc1cccc(OCc2ccccc2)c1, CSc1c[c]ccc1 + [O]Cc1ccccc1, 101.9
- methoxycarbonyl: COC(=O)COc1cccc(SC)c1, COC(=O)C[O] + CSc1c[c]ccc1, 102.8
- cyano: CSc1cccc(OCC#N)c1, CSc1c[c]ccc1 + N#CC[O], 102.5
- methyl: CCOc1cccc(SC)c1, CC[O] + CSc1c[c]ccc1, 102.2
- formyl: CSc1cccc(OCC=O)c1, CSc1c[c]ccc1 + [O]CC=O, 101.5
- methylthio: CSCOc1cccc(SC)c1, CSC[O] + CSc1c[c]ccc1, 99.3
- hydroxy: CSc1cccc(OCO)c1, CSc1c[c]ccc1 + [O]CO, 99.9
- ethynyl: C#CCOc1cccc(SC)c1, C#CC[O] + CSc1c[c]ccc1, 102.1
- methylsulfonyl: CSc1cccc(OCS(C)(=O)=O)c1, CSc1c[c]ccc1 + CS(=O)(=O)C[O], 102.8
- vinyl: C=CCOc1cccc(SC)c1, C=CC[O] + CSc1c[c]ccc1, 102.0
- amino: CSc1cccc(OCN)c1, CSc1c[c]ccc1 + NC[O], 101.3
- bromo: CSc1cccc(OCBr)c1, CSc1c[c]ccc1 + [O]CBr, 100.1

## Deprotonation enthalpy

substituent: molecule, product, deprotonation enthalpy (kcal/mol)
- H: C#CCC(O)CC(C)=O, C#CCC(O)CC([CH2-])=O, 353.7
- 2-oxopropyl: C#CCC(O)CC(=O)CCC(C)=O, C#CCC(O)CC(=O)[CH-]CC(C)=O, 344.2
- methyl: C#CCC(O)CC(=O)CC, C#CCC(O)CC(=O)[CH-]C, 353.2
- 2-thienyl: C#CCC(O)CC(=O)Cc1cccs1, C#CCC(O)CC(=O)[CH-]c1cccs1, 340.1
- ethynyl: C#CCC(=O)CC(O)CC#C, C#C[CH-]C(=O)CC(O)CC#C, 337.7
- acetoxy: C#CCC(O)CC(=O)COC(C)=O, C#CCC(O)CC(=O)[CH-]OC(C)=O, 348.0